Conformers, calculated (isolated molecules, atoms numbered as in the SMILES, hydrogens last, from a machine-learned potential, ±0.004 eV)

**CP(C)[C@H]1CS[C@H]2CCNC[C@]2(O[C@H](C(=O)O)c2ncno2)C1**

| conformer | shape | relative energy (eV) |
| --- | --- | --- |
| 1 | C1-P2-C4-C5 -68°; C11-C12-O13-C14 63°; C12-O13-C14-C15 -135°; O13-C14-C15-O16 -174°; C14-C15-O17-H42 -4°; hydrogen bond O17-H···O13 1.87 Å | 0.000 |
| 2 | C1-P2-C4-C5 75°; C11-C12-O13-C14 86°; C12-O13-C14-C15 -117°; O13-C14-C15-O16 -112°; C14-C15-O17-H42 3°; hydrogen bond O17-H···N10 1.76 Å | 0.006 |
| 3 | C1-P2-C4-C5 154°; C11-C12-O13-C14 65°; C12-O13-C14-C15 -146°; O13-C14-C15-O16 146°; C14-C15-O17-H42 1° | 0.241 |
| 4 | C1-P2-C4-C5 62°; C11-C12-O13-C14 -175°; C12-O13-C14-C15 -135°; O13-C14-C15-O16 12°; C14-C15-O17-H42 -179° | 0.243 |
| 5 | C1-P2-C4-C5 163°; C11-C12-O13-C14 -175°; C12-O13-C14-C15 -152°; O13-C14-C15-O16 -139°; C14-C15-O17-H42 178° | 0.296 |

**CP(C)[C@H]1CS[C@@H]2CCNC[C@]2(O[C@H](C(=O)O)c2ncno2)C1**

| conformer | shape | relative energy (eV) |
| --- | --- | --- |
| 1 | C1-P2-C4-C5 172°; C11-C12-O13-C14 153°; C12-O13-C14-C15 -107°; O13-C14-C15-O16 -170°; C14-C15-O17-H42 -2°; hydrogen bond O17-H···N10 2.08 Å; hydrogen bond O17-H···O13 2.06 Å | 0.000 |
| 2 | C1-P2-C4-C5 175°; C11-C12-O13-C14 138°; C12-O13-C14-C15 -128°; O13-C14-C15-O16 -154°; C14-C15-O17-H42 -4°; hydrogen bond O17-H···N10 1.92 Å; hydrogen bond O17-H···O13 2.13 Å | 0.049 |
| 3 | C1-P2-C4-C5 163°; C11-C12-O13-C14 60°; C12-O13-C14-C15 -110°; O13-C14-C15-O16 18°; C14-C15-O17-H42 -178° | 0.093 |
| 4 | C1-P2-C4-C5 74°; C11-C12-O13-C14 -179°; C12-O13-C14-C15 -113°; O13-C14-C15-O16 152°; C14-C15-O17-H42 -177° | 0.142 |
| 5 | C1-P2-C4-C5 58°; C11-C12-O13-C14 -63°; C12-O13-C14-C15 -106°; O13-C14-C15-O16 4°; C14-C15-O17-H42 180° | 0.167 |

**CP(C)[C@H]1CS[C@H]2N[C@@H]12**

| conformer | shape | relative energy (eV) |
| --- | --- | --- |
| 1 | C1-P2-C4-C5 173° | 0.000 |
| 2 | C1-P2-C4-C5 -80° | 0.021 |
| 3 | C1-P2-C4-C5 -53° | 0.022 |
| 4 | C1-P2-C4-C5 72° | 0.028 |